Relaxed molecules: calculated positions (Å); atoms in the order of the SMILES, hydrogens last

COc1ccc([C@H]2CCOC2=O)cc1

C1: at (-0.756, 3.602, 2.839)
O2: at (-0.308, 3.439, 1.508)
C3: at (-0.162, 2.163, 1.062)
C4: at (0.300, 2.028, -0.250)
C5: at (0.484, 0.772, -0.794)
C6: at (0.213, -0.382, -0.051)
C7: at (0.371, -1.744, -0.656)
C8: at (-0.670, -2.143, -1.700)
C9: at (0.083, -3.193, -2.502)
O10: at (1.456, -2.768, -2.478)
C11: at (1.677, -1.943, -1.423)
O12: at (2.752, -1.483, -1.186)
C13: at (-0.239, -0.232, 1.251)
C14: at (-0.432, 1.029, 1.818)
H15: at (-0.799, 4.671, 3.011)
H16: at (-1.749, 3.171, 2.976)
H17: at (-0.061, 3.146, 3.547)
H18: at (0.518, 2.922, -0.816)
H19: at (0.861, 0.686, -1.805)
H20: at (0.385, -2.493, 0.143)
H21: at (-0.905, -1.282, -2.328)
H22: at (-1.594, -2.520, -1.269)
H23: at (0.019, -4.179, -2.043)
H24: at (-0.218, -3.260, -3.542)
H25: at (-0.444, -1.110, 1.850)
H26: at (-0.781, 1.104, 2.837)

Bonds of each atom but hydrogen, with their lengths:
C1: O2 1.414, H15 1.084, H16 1.091, H17 1.092
O2: C1 1.414, C3 1.360
C3: O2 1.360, C4 1.398, C14 1.389
C4: C3 1.398, C5 1.381, H18 1.080
C5: C4 1.381, C6 1.399, H19 1.082
C6: C5 1.399, C7 1.499, C13 1.386
C7: C6 1.499, C8 1.527, C11 1.528, H20 1.095
C8: C7 1.527, C9 1.521, H21 1.091, H22 1.087
C9: C8 1.521, O10 1.437, H23 1.089, H24 1.085
O10: C9 1.437, C11 1.357
C11: C7 1.528, O10 1.357, O12 1.193
O12: C11 1.193
C13: C6 1.386, C14 1.396, H25 1.082
C14: C3 1.389, C13 1.396, H26 1.080

Angles: C1–O2–C3 117°, O2–C3–C4 116°, O2–C3–C14 125°, C4–C3–C14 120°, C3–C4–C5 120°, C4–C5–C6 121°, C5–C6–C7 121°, C5–C6–C13 118°, C7–C6–C13 121°, C6–C7–C8 116°, C6–C7–C11 114°, C8–C7–C11 102°, C7–C8–C9 102°, C8–C9–O10 105°, C9–O10–C11 110°, C7–C11–O10 109°, C7–C11–O12 128°, O10–C11–O12 122°, C6–C13–C14 122°, C3–C14–C13 119°

COC(=O)C[C@H](Br)c1ccco1

C1: at (3.267, 2.293, -1.530)
O2: at (2.190, 1.954, -0.647)
C3: at (1.686, 0.730, -0.839)
O4: at (2.087, -0.040, -1.673)
C5: at (0.587, 0.421, 0.146)
C6: at (-0.483, -0.447, -0.487)
Br7: at (-1.425, 0.628, -1.853)
C8: at (-1.452, -0.990, 0.478)
C9: at (-1.994, -2.224, 0.634)
C10: at (-2.887, -2.132, 1.749)
C11: at (-2.815, -0.849, 2.178)
O12: at (-1.943, -0.136, 1.419)
H13: at (4.094, 1.602, -1.395)
H14: at (3.558, 3.300, -1.259)
H15: at (2.930, 2.251, -2.562)
H16: at (0.167, 1.335, 0.554)
H17: at (1.041, -0.137, 0.970)
H18: at (-0.033, -1.255, -1.053)
H19: at (-1.786, -3.087, 0.026)
H20: at (-3.496, -2.911, 2.169)
H21: at (-3.294, -0.309, 2.973)

Bonds of each atom but hydrogen, with their lengths:
C1: O2 1.433, H13 1.086, H14 1.083, H15 1.086
O2: C1 1.433, C3 1.338
C3: O2 1.338, O4 1.204, C5 1.508
O4: C3 1.204
C5: C3 1.508, C6 1.516, H16 1.085, H17 1.094
C6: C5 1.516, Br7 1.977, C8 1.471, H18 1.084
Br7: C6 1.977
C8: C6 1.471, C9 1.357, O12 1.362
C9: C8 1.357, C10 1.431, H19 1.076
C10: C9 1.431, C11 1.355, H20 1.074
C11: C10 1.355, O12 1.358, H21 1.074
O12: C8 1.362, C11 1.358

Angles: C1–O2–C3 114°, O2–C3–O4 124°, O2–C3–C5 112°, O4–C3–C5 124°, C3–C5–C6 111°, C5–C6–Br7 108°, C5–C6–C8 114°, Br7–C6–C8 110°, C6–C8–C9 132°, C6–C8–O12 117°, C9–C8–O12 110°, C8–C9–C10 106°, C9–C10–C11 106°, C10–C11–O12 111°, C8–O12–C11 107°

C6 [C@H]: H18, Br7, C8 anticlockwise seen from C5